# Calculated enthalpies of homolysis (isolated molecules, 298.15 K, ±2 kJ/mol)

## CC(=O)OCCCCO

| bond | radicals formed | enthalpy of homolysis (kJ/mol) |
| --- | --- | --- |
| C-C | methyl radical ([CH3]) + O=[C]OCCCCO | 392 |
| C-O | acetyl radical (C[C]=O) + [O]CCCCO | 415 |
| C-O | CC([O])=O + [CH2]CCCO | 376 |
| C-C | [CH2]OC(C)=O + [CH2]CCO | 376 |
| C-C | [CH2]COC(C)=O + [CH2]CO | 380 |
| C-C | [CH2]CCOC(C)=O + [CH2]O | 364 |
| C-O | [CH2]CCCOC(C)=O + hydroxyl radical ([OH]) | 395 |
| C-H | [CH2]C(=O)OCCCCO + hydrogen atom ([H]) | 413 |
| C-H | CC(=O)O[CH]CCCO + hydrogen atom ([H]) | 408 |
| C-H | CC(=O)OC[CH]CCO + hydrogen atom ([H]) | 411 |
| C-H | CC(=O)OCC[CH]CO + hydrogen atom ([H]) | 413 |
| C-H | CC(=O)OCCC[CH]O + hydrogen atom ([H]) | 398 |
| O-H | CC(=O)OCCCC[O] + hydrogen atom ([H]) | 437 |

## CC(=O)OCCCc1ccccc1

| bond | radicals formed | enthalpy of homolysis (kJ/mol) |
| --- | --- | --- |
| C-C | methyl radical ([CH3]) + O=[C]OCCCc1ccccc1 | 393 |
| C-O | acetyl radical (C[C]=O) + [O]CCCc1ccccc1 | 418 |
| C-O | CC([O])=O + [CH2]CCc1ccccc1 | 376 |
| C-C | [CH2]OC(C)=O + [CH2]Cc1ccccc1 | 379 |
| C-C | [CH2]COC(C)=O + benzyl radical ([CH2]c1ccccc1) | 331 |
| C-C | [CH2]CCOC(C)=O + phenyl radical ([c]1ccccc1) | 433 |
| C-H | [CH2]C(=O)OCCCc1ccccc1 + hydrogen atom ([H]) | 415 |
| C-H | CC(=O)O[CH]CCc1ccccc1 + hydrogen atom ([H]) | 411 |
| C-H | CC(=O)OC[CH]Cc1ccccc1 + hydrogen atom ([H]) | 415 |
| C-H | CC(=O)OCC[CH]c1ccccc1 + hydrogen atom ([H]) | 367 |
| C-H | CC(=O)OCCCc1[c]cccc1 + hydrogen atom ([H]) | 470 |
| C-H | CC(=O)OCCCc1c[c]ccc1 + hydrogen atom ([H]) | 471 |
| C-H | CC(=O)OCCCc1cc[c]cc1 + hydrogen atom ([H]) | 473 |

## CC(=O)OCCF

| bond | radicals formed | enthalpy of homolysis (kJ/mol) |
| --- | --- | --- |
| C-C | methyl radical ([CH3]) + O=[C]OCCF | 398 |
| C-O | acetyl radical (C[C]=O) + [O]CCF | 420 |
| C-O | CC([O])=O + [CH2]CF | 371 |
| C-C | [CH2]OC(C)=O + [CH2]F | 380 |
| C-F | [CH2]COC(C)=O + fluorine atom ([F]) | 472 |
| C-H | [CH2]C(=O)OCCF + hydrogen atom ([H]) | 413 |
| C-H | CC(=O)O[CH]CF + hydrogen atom ([H]) | 409 |
| C-H | CC(=O)OC[CH]F + hydrogen atom ([H]) | 416 |

## CC(=O)OCCOC(F)(F)F

| bond | radicals formed | enthalpy of homolysis (kJ/mol) |
| --- | --- | --- |
| C-C | methyl radical ([CH3]) + O=[C]OCCOC(F)(F)F | 400 |
| C-O | acetyl radical (C[C]=O) + [O]CCOC(F)(F)F | 421 |
| C-O | CC([O])=O + [CH2]COC(F)(F)F | 372 |
| C-C | [CH2]OC(C)=O + [CH2]OC(F)(F)F | 376 |
| C-O | [CH2]COC(C)=O + [O]C(F)(F)F | 414 |
| C-O | CC(=O)OCC[O] + F[C](F)F | 439 |
| C-F | CC(=O)OCCO[C](F)F + fluorine atom ([F]) | 537 |
| C-H | [CH2]C(=O)OCCOC(F)(F)F + hydrogen atom ([H]) | 413 |
| C-H | CC(=O)O[CH]COC(F)(F)F + hydrogen atom ([H]) | 412 |
| C-H | CC(=O)OC[CH]OC(F)(F)F + hydrogen atom ([H]) | 413 |

## CC(=O)OCCOS(=O)(=O)O

| bond | radicals formed | enthalpy of homolysis (kJ/mol) |
| --- | --- | --- |
| C-C | methyl radical ([CH3]) + O=[C]OCCOS(=O)(=O)O | 411 |
| C-O | acetyl radical (C[C]=O) + [O]CCOS(=O)(=O)O | 433 |
| C-O | CC([O])=O + [CH2]COS(=O)(=O)O | 393 |
| C-C | [CH2]OC(C)=O + [CH2]OS(=O)(=O)O | 401 |
| C-O | [CH2]COC(C)=O + [O]S(=O)(=O)O | 400 |
| O-S | CC(=O)OCC[O] + O=[S](=O)O | 376 |
| O-S | CC(=O)OCCO[S](=O)=O + hydroxyl radical ([OH]) | 412 |
| C-H | [CH2]C(=O)OCCOS(=O)(=O)O + hydrogen atom ([H]) | 414 |
| C-H | CC(=O)O[CH]COS(=O)(=O)O + hydrogen atom ([H]) | 422 |
| C-H | CC(=O)OC[CH]OS(=O)(=O)O + hydrogen atom ([H]) | 422 |
| O-H | CC(=O)OCCOS([O])(=O)=O + hydrogen atom ([H]) | 478 |

## CC(=O)OCCOc1ccccc1

| bond | radicals formed | enthalpy of homolysis (kJ/mol) |
| --- | --- | --- |
| C-C | methyl radical ([CH3]) + O=[C]OCCOc1ccccc1 | 397 |
| C-O | acetyl radical (C[C]=O) + [O]CCOc1ccccc1 | 419 |
| C-O | CC([O])=O + [CH2]COc1ccccc1 | 372 |
| C-C | [CH2]OC(C)=O + [CH2]Oc1ccccc1 | 364 |
| C-O | [CH2]COC(C)=O + phenoxy radical ([O]c1ccccc1) | 281 |
| C-O | CC(=O)OCC[O] + phenyl radical ([c]1ccccc1) | 427 |
| C-H | [CH2]C(=O)OCCOc1ccccc1 + hydrogen atom ([H]) | 412 |
| C-H | CC(=O)O[CH]COc1ccccc1 + hydrogen atom ([H]) | 413 |
| C-H | CC(=O)OC[CH]Oc1ccccc1 + hydrogen atom ([H]) | 399 |
| C-H | CC(=O)OCCOc1[c]cccc1 + hydrogen atom ([H]) | 471 |
| C-H | CC(=O)OCCOc1c[c]ccc1 + hydrogen atom ([H]) | 471 |
| C-H | CC(=O)OCCOc1cc[c]cc1 + hydrogen atom ([H]) | 476 |

## CC(=O)OCCS(C)(=O)=O

| bond | radicals formed | enthalpy of homolysis (kJ/mol) |
| --- | --- | --- |
| C-C | methyl radical ([CH3]) + CS(=O)(=O)CCO[C]=O | 400 |
| C-O | acetyl radical (C[C]=O) + CS(=O)(=O)CC[O] | 418 |
| C-O | CC([O])=O + [CH2]CS(C)(=O)=O | 368 |
| C-C | [CH2]OC(C)=O + [CH2]S(C)(=O)=O | 386 |
| C-S | [CH2]COC(C)=O + C[S](=O)=O | 304 |
| C-S | CC(=O)OCC[S](=O)=O + methyl radical ([CH3]) | 303 |
| C-H | [CH2]C(=O)OCCS(C)(=O)=O + hydrogen atom ([H]) | 416 |
| C-H | CC(=O)O[CH]CS(C)(=O)=O + hydrogen atom ([H]) | 409 |
| C-H | CC(=O)OC[CH]S(C)(=O)=O + hydrogen atom ([H]) | 423 |
| C-H | [CH2]S(=O)(=O)CCOC(C)=O + hydrogen atom ([H]) | 437 |

## CC(=O)OCC[N+](=O)[O-]

| bond | radicals formed | enthalpy of homolysis (kJ/mol) |
| --- | --- | --- |
| C-C | methyl radical ([CH3]) + O=[C]OCC[N+](=O)[O-] | 403 |
| C-O | acetyl radical (C[C]=O) + [O]CC[N+](=O)[O-] | 423 |
| C-O | CC([O])=O + [CH2]C[N+](=O)[O-] | 373 |
| C-C | [CH2]OC(C)=O + [CH2][N+](=O)[O-] | 374 |
| C-H | [CH2]C(=O)OCC[N+](=O)[O-] + hydrogen atom ([H]) | 413 |
| C-H | CC(=O)O[CH]C[N+](=O)[O-] + hydrogen atom ([H]) | 410 |
| C-H | CC(=O)OC[CH][N+](=O)[O-] + hydrogen atom ([H]) | 416 |
| C-N | [CH2]COC(C)=O + O=[N+][O-] | 258 |